**Computed effects of one substituent (gas phase, 298.15 K, machine-learned potential, ±2 kJ/mol)**

**Bond dissociation enthalpy**

substituent	molecule	product	bond dissociation enthalpy (kJ/mol)
carbamoyl	NC(=O)CSSCF	NC(=O)CSS[CH]F + [H]	403
H	CSSCF	CSS[CH]F + [H]	405
ethynyl	C#CCSSCF	C#CCSS[CH]F + [H]	406
methoxycarbonyl	COC(=O)CSSCF	COC(=O)CSS[CH]F + [H]	406
methoxymethyl	COCCSSCF	COCCSS[CH]F + [H]	407
hydroxy	OCSSCF	OCSS[CH]F + [H]	409

substituent	molecule	product	bond dissociation enthalpy (kJ/mol)
dimethylamino	CN(C)COC(=O)c1cccc(O)c1	CN(C)COC(=O)c1c[c]cc(O)c1 + [H]	472
tert-butyl	CC(C)(C)COC(=O)c1cccc(O)c1	CC(C)(C)COC(=O)c1c[c]cc(O)c1 + [H]	472
cyclopropyl	O=C(OCC1CC1)c1cccc(O)c1	O=C(OCC1CC1)c1c[c]cc(O)c1 + [H]	472
isopropyl	CC(C)COC(=O)c1cccc(O)c1	CC(C)COC(=O)c1c[c]cc(O)c1 + [H]	473
phenyl	O=C(OCc1ccccc1)c1cccc(O)c1	O=C(OCc1ccccc1)c1c[c]cc(O)c1 + [H]	473
methyl	CCOC(=O)c1cccc(O)c1	CCOC(=O)c1c[c]cc(O)c1 + [H]	473
aminomethyl	NCCOC(=O)c1cccc(O)c1	NCCOC(=O)c1c[c]cc(O)c1 + [H]	473
benzyl	O=C(OCCc1ccccc1)c1cccc(O)c1	O=C(OCCc1ccccc1)c1c[c]cc(O)c1 + [H]	473
H	COC(=O)c1cccc(O)c1	COC(=O)c1c[c]cc(O)c1 + [H]	473
methoxy	COCOC(=O)c1cccc(O)c1	COCOC(=O)c1c[c]cc(O)c1 + [H]	473
methylthio	CSCOC(=O)c1cccc(O)c1	CSCOC(=O)c1c[c]cc(O)c1 + [H]	473
ethynyl	C#CCOC(=O)c1cccc(O)c1	C#CCOC(=O)c1c[c]cc(O)c1 + [H]	473
acetamido	CC(=O)NCOC(=O)c1cccc(O)c1	CC(=O)NCOC(=O)c1c[c]cc(O)c1 + [H]	473
hydroxy	O=C(OCO)c1cccc(O)c1	O=C(OCO)c1c[c]cc(O)c1 + [H]	473
hydroxymethyl	O=C(OCCO)c1cccc(O)c1	O=C(OCCO)c1c[c]cc(O)c1 + [H]	473
carbamoyl	NC(=O)COC(=O)c1cccc(O)c1	NC(=O)COC(=O)c1c[c]cc(O)c1 + [H]	473
fluoro	O=C(OCF)c1cccc(O)c1	O=C(OCF)c1c[c]cc(O)c1 + [H]	474
chloro	O=C(OCCl)c1cccc(O)c1	O=C(OCCl)c1c[c]cc(O)c1 + [H]	474
trifluoromethyl	O=C(OCC(F)(F)F)c1cccc(O)c1	O=C(OCC(F)(F)F)c1c[c]cc(O)c1 + [H]	474
cyano	N#CCOC(=O)c1cccc(O)c1	N#CCOC(=O)c1c[c]cc(O)c1 + [H]	474

**Hydrogenation of the C=O bond with [H][H]**

substituent	molecule	product	reaction enthalpy (kJ/mol)
nitro	O=C(O)CC(=O)C[N+](=O)[O-]	O=C(O)CC(O)C[N+](=O)[O-]	-90
fluoro	O=C(O)CC(=O)CF	O=C(O)CC(O)CF	-84
bromo	O=C(O)CC(=O)CBr	O=C(O)CC(O)CBr	-84
trifluoromethyl	O=C(O)CC(=O)CC(F)(F)F	O=C(O)CC(O)CC(F)(F)F	-83
methylsulfonyl	CS(=O)(=O)CC(=O)CC(=O)O	CS(=O)(=O)CC(O)CC(=O)O	-82
methoxycarbonyl	COC(=O)CC(=O)CC(=O)O	COC(=O)CC(O)CC(=O)O	-81
chloro	O=C(O)CC(=O)CCl	O=C(O)CC(O)CCl	-81
hydroxy	O=C(O)CC(=O)CO	O=C(O)CC(O)CO	-79
vinyl	C=CCC(=O)CC(=O)O	C=CCC(O)CC(=O)O	-78
2-thienyl	O=C(O)CC(=O)Cc1cccs1	O=C(O)CC(O)Cc1cccs1	-78
acetoxy	CC(=O)OCC(=O)CC(=O)O	CC(=O)OCC(O)CC(=O)O	-77
phenyl	O=C(O)CC(=O)Cc1ccccc1	O=C(O)CC(O)Cc1ccccc1	-77
mercapto	O=C(O)CC(=O)CS	O=C(O)CC(O)CS	-76
H	CC(=O)CC(=O)O	CC(O)CC(=O)O	-75
cyclopropyl	O=C(O)CC(=O)CC1CC1	O=C(O)CC(O)CC1CC1	-75
dimethylamino	CN(C)CC(=O)CC(=O)O	CN(C)CC(O)CC(=O)O	-74
methylthio	CSCC(=O)CC(=O)O	CSCC(O)CC(=O)O	-74
ethyl	CCCC(=O)CC(=O)O	CCCC(O)CC(=O)O	-74
hydroxymethyl	O=C(O)CC(=O)CCO	O=C(O)CC(O)CCO	-71
isopropyl	CC(C)CC(=O)CC(=O)O	CC(C)CC(O)CC(=O)O	-64